Reaction enthalpies from bond strengths (computed, isolated molecules, 298.15 K, bond dissociation enthalpies in kcal/mol, ±0.6 kcal/mol)

CN(C)CNc1cccc(S)c1 + hydrogen fluoride (F) -> CN(C)CF + Nc1cccc(S)c1
Broken: C-N in CN(C)CNc1cccc(S)c1 68.3, F-H in hydrogen fluoride (F) 136.3
Formed: C-F in CN(C)CF 111.1, N-H in Nc1cccc(S)c1 91.3
ΔH = 204.6 - 202.4 = 2.2 kcal/mol

CC(=O)C1CN(C(C)C)CCO1 + methane (C) -> ethane (CC) + CCN1CCOC(C(C)=O)C1
Broken: C-C in CC(=O)C1CN(C(C)C)CCO1 81.6, C-H in methane (C) 104.7
Formed: C-C in ethane (CC) 90.0, C-H in CCN1CCOC(C(C)=O)C1 92.8
ΔH = 186.3 - 182.8 = 3.5 kcal/mol